Geometry, calculated (isolated molecules, Å, at the energy minimum)

22
C6H13NO2
H -0.4657 1.5098 -2.3251
H -1.5637 0.5294 -3.3085
C -0.7314 0.4896 -2.6114
H 0.2581 -1.9706 0.9468
C -0.5377 -1.7166 0.2462
H -0.9296 0.9830 0.8105
H -2.5091 -1.2532 0.3486
O 2.4251 0.4767 0.9196
H -0.6212 -2.5390 -0.4714
H 0.8388 -0.1206 2.1854
H 0.3079 1.6095 -0.2902
C 1.0739 0.5822 1.3939
H 0.1291 0.0282 -3.1044
H 2.0165 2.5516 1.1386
C -0.1350 -0.4798 -0.5337
H 0.8152 -0.6886 -1.0397
C 2.0546 1.6220 1.6927
H 2.5042 1.6723 2.6759
H -2.0414 -2.3006 1.4989
C 0.0270 0.7631 0.3372
O -1.1517 -0.2809 -1.5088
N -1.7637 -1.4677 0.9989
SMILES: CO[C@H](CN)C[C@@H]1CO1